Conformers of NS(=O)(=O)c1nnc(/C=N\c2ccnc(NCc3cc[nH]c3)c2)[nH]1 (computed, isolated molecules, atoms numbered as in the SMILES, hydrogens last, ±0.1 kcal/mol)

{"conformer": "1", "shape": "H25-N1-S2-O3 47°; N1-S2-C5-N6 -38°; N7-C8-C9-N10 165°; C9-N10-C11-C12 -94°; N14-C15-N16-C17 169°; hydrogen bond N21-H···O4 2.05 Å", "delta_e_kcal_per_mol": 0.00}
{"conformer": "2", "shape": "H25-N1-S2-O3 -49°; N1-S2-C5-N6 -39°; N7-C8-C9-N10 169°; C9-N10-C11-C12 -93°; N14-C15-N16-C17 153°", "delta_e_kcal_per_mol": 2.68}
{"conformer": "3", "shape": "H25-N1-S2-O3 -47°; N1-S2-C5-N6 17°; N7-C8-C9-N10 178°; C9-N10-C11-C12 -94°; N14-C15-N16-C17 -6°", "delta_e_kcal_per_mol": 7.14}
{"conformer": "4", "shape": "H25-N1-S2-O3 -49°; N1-S2-C5-N6 -24°; N7-C8-C9-N10 179°; C9-N10-C11-C12 -87°; N14-C15-N16-C17 -18°", "delta_e_kcal_per_mol": 7.33}